Calculated geometry (isolated molecules, Å, at the energy minimum):

20
C6H10BrNOS
H 0.0918 -1.8935 1.5842
C -0.1207 1.3280 0.4672
C 0.9817 -1.3793 1.2243
S 1.4076 -0.0345 2.3446
H 0.1557 1.9372 2.5241
H -1.2633 -0.4234 -0.0323
H 0.7822 1.8240 0.1124
C -0.3389 0.0641 -0.3614
C -0.4558 0.4321 -1.8308
H -0.9570 2.0124 0.3054
C -0.0073 1.0252 1.9517
H -0.9197 0.5570 2.3277
H 0.6370 -1.8088 -0.8373
H -1.6157 0.0880 -3.4700
Br 2.4048 -2.6958 1.3584
H -2.1917 -0.6801 -2.0287
C 0.8209 -0.9314 -0.2136
N -1.5166 -0.1032 -2.4897
H 1.7431 -0.4606 -0.5545
O 0.3618 1.1423 -2.3819
SMILES: NC(=O)[C@@H]1CCS[C@H](Br)C1

18
C6H8F2O2
F 0.3479 2.9887 -1.6254
C 0.0398 0.3115 1.8124
H 1.5316 1.0479 -0.3530
C 0.4851 0.8871 -0.6105
C -0.1586 -0.0860 0.3666
H 1.4620 -1.5848 0.2924
H -0.1277 2.7850 0.2947
C 0.3871 -1.4811 0.1795
H 0.4358 0.4814 -1.6217
O 0.6498 1.2930 2.1644
H 0.2331 -3.2642 -1.1103
H -1.2496 -2.1738 -1.1110
F -1.5157 2.0718 -0.9408
C -0.3192 -2.4630 -0.6386
C -0.1940 2.2305 -0.6370
H -1.2381 -0.1400 0.1978
O -0.3649 -2.5274 0.7913
H -0.4045 -0.3766 2.5492
SMILES: O=C[C@@H](CC(F)F)[C@@H]1CO1